**Bond dissociation enthalpies, computed (isolated molecules, 298.15 K, ±0.5 kcal/mol)**

Nc1nccs1

| bond | radicals formed | bond dissociation enthalpy (kcal/mol) |
| --- | --- | --- |
| C-N | [NH2] + [c]1nccs1 | 105.6 |
| N-H | [NH]c1nccs1 + [H] | 87.6 |
| C-H | Nc1n[c]cs1 + [H] | 114.2 |
| C-H | Nc1nc[c]s1 + [H] | 118.8 |

O=C(O)c1csc(O)n1

| bond | radicals formed | bond dissociation enthalpy (kcal/mol) |
| --- | --- | --- |
| C-O | O=[C]c1csc(O)n1 + [OH] | 110.0 |
| C-C | O=[C]O + Oc1n[c]cs1 | 107.7 |
| C-O | O=C(O)c1cs[c]n1 + [OH] | 114.2 |
| O-H | [O]C(=O)c1csc(O)n1 + [H] | 110.5 |
| C-H | O=C(O)c1[c]sc(O)n1 + [H] | 120.6 |
| O-H | [O]c1nc(C(=O)O)cs1 + [H] | 81.6 |

O=C(O)c1csc(S)n1

| bond | radicals formed | bond dissociation enthalpy (kcal/mol) |
| --- | --- | --- |
| C-O | O=[C]c1csc(S)n1 + [OH] | 110.4 |
| C-C | O=[C]O + Sc1n[c]cs1 | 107.6 |
| C-S | O=C(O)c1cs[c]n1 + [SH] | 87.8 |
| O-H | [O]C(=O)c1csc(S)n1 + [H] | 111.0 |
| C-H | O=C(O)c1[c]sc(S)n1 + [H] | 121.0 |
| S-H | O=C(O)c1csc([S])n1 + [H] | 80.1 |

O=C(O)c1nc(O)cs1

| bond | radicals formed | bond dissociation enthalpy (kcal/mol) |
| --- | --- | --- |
| C-O | O=[C]c1nc(O)cs1 + [OH] | 109.4 |
| C-C | O=[C]O + Oc1cs[c]n1 | 104.7 |
| C-O | O=C(O)c1n[c]cs1 + [OH] | 115.7 |
| O-H | [O]C(=O)c1nc(O)cs1 + [H] | 111.8 |
| O-H | [O]c1csc(C(=O)O)n1 + [H] | 86.6 |
| C-H | O=C(O)c1nc(O)[c]s1 + [H] | 120.8 |

O=Cc1csc(C=O)n1

| bond | radicals formed | bond dissociation enthalpy (kcal/mol) |
| --- | --- | --- |
| C-C | [CH]=O + O=Cc1n[c]cs1 | 100.0 |
| C-C | O=Cc1cs[c]n1 + [CH]=O | 97.3 |
| C-H | O=[C]c1csc(C=O)n1 + [H] | 92.6 |
| C-H | O=Cc1[c]sc(C=O)n1 + [H] | 120.0 |
| C-H | O=[C]c1nc(C=O)cs1 + [H] | 92.9 |

O=Cc1csc(CO)n1

| bond | radicals formed | bond dissociation enthalpy (kcal/mol) |
| --- | --- | --- |
| C-C | [CH]=O + OCc1n[c]cs1 | 100.5 |
| C-C | O=Cc1cs[c]n1 + [CH2]O | 100.5 |
| C-O | [CH2]c1nc(C=O)cs1 + [OH] | 80.8 |
| C-H | O=[C]c1csc(CO)n1 + [H] | 92.3 |
| C-H | O=Cc1[c]sc(CO)n1 + [H] | 120.2 |
| C-H | O=Cc1csc([CH]O)n1 + [H] | 79.3 |
| O-H | [O]Cc1nc(C=O)cs1 + [H] | 105.6 |